**Calculated electron affinities of radicals (isolated molecules, 298.15 K, from a machine-learned potential, ±0.02 eV)**

radical,anion,electron affinity (eV)
COc1cc([NH])c(C(C)C)n1C#N,COc1cc([NH-])c(C(C)C)n1C#N,1.422
[O]C(=O)n1ccc(=O)cc1,O=C([O-])n1ccc(=O)cc1,4.842